# Calculated reaction enthalpies from bond strengths (gas phase, 298.15 K, bond dissociation enthalpies in kcal/mol, ±0.5 kcal/mol)

CC(=O)CC(O)CF + CCl -> C + CC(=O)CC(O)C(F)Cl; broken H-C in CC(=O)CC(O)CF 100.5, C-Cl in CCl 83.6; formed H-C in C 104.7, C-Cl in CC(=O)CC(O)C(F)Cl 85.5; ΔH 184.1 - 190.2 = -6.1 kcal/mol

CC(=O)CC(O)CS + F -> CC(=O)F + CC(O)CS; broken C-C in CC(=O)CC(O)CS 86.0, F-H in F 136.3; formed C-F in CC(=O)F 121.7, C-H in CC(O)CS 102.8; ΔH 222.3 - 224.5 = -2.2 kcal/mol

CC(=O)CC(O)[SiH3] + BrBr -> OC([SiH3])CBr + CC(=O)Br; broken C-C in CC(=O)CC(O)[SiH3] 83.7, Br-Br in BrBr 46.0; formed C-Br in OC([SiH3])CBr 70.4, C-Br in CC(=O)Br 69.3; ΔH 129.7 - 139.7 = -10.0 kcal/mol